## Conformers (calculated, isolated molecules, atoms numbered as in the SMILES, hydrogens last, ±0.1 kcal/mol)

### C=C(C)CSCCC#N

conformer: shape | energy above the lowest (kcal/mol)
1: C1-C2-C4-S5 113°; C2-C4-S5-C6 -58°; C4-S5-C6-C7 -87°; S5-C6-C7-C8 69° | 0.00
2: C1-C2-C4-S5 113°; C2-C4-S5-C6 -59°; C4-S5-C6-C7 -72°; S5-C6-C7-C8 -179° | 0.43
3: C1-C2-C4-S5 112°; C2-C4-S5-C6 -63°; C4-S5-C6-C7 93°; S5-C6-C7-C8 180° | 0.78
4: C1-C2-C4-S5 -114°; C2-C4-S5-C6 58°; C4-S5-C6-C7 69°; S5-C6-C7-C8 61° | 1.18
5: C1-C2-C4-S5 110°; C2-C4-S5-C6 -65°; C4-S5-C6-C7 130°; S5-C6-C7-C8 -67° | 1.54

### C#C[C@@H]1CCCC[C@H]1C#N

1: C2 on C3 axial; C9 on C8 axial | 0.00
2: C2 on C3 equatorial; C9 on C8 equatorial | 0.70
3: differs in other angles | 6.20
4: differs in other angles | 6.38
5: differs in other angles | 7.10

### CN1CC[C@@H](N(C)C)C1

conformer: shape; energy above the lowest (kcal/mol)
1: C4-C5-N6-C7 -66°; 0.00
2: C4-C5-N6-C7 58°; 0.89
3: C4-C5-N6-C7 -165°; 1.04
4: C4-C5-N6-C7 -55°; 1.17
5: C4-C5-N6-C7 -173°; 1.93

### C[S@@](=O)[C@@H]1CC[C@@H](B(O)O)C1=O

conformer: shape | energy above the lowest (kcal/mol)
1: C1-S2-C4-C5 -166°; C6-C7-B8-O9 -23°; C7-B8-O9-H22 -178°; C7-B8-O10-H23 -5°; hydrogen bond O10-H···O12 2.09 Å | 0.00
2: C1-S2-C4-C5 -166°; C6-C7-B8-O9 -30°; C7-B8-O9-H22 -179°; C7-B8-O10-H23 -4°; hydrogen bond O10-H···O12 1.99 Å | 0.43
3: C1-S2-C4-C5 -166°; C6-C7-B8-O9 151°; C7-B8-O9-H22 -4°; C7-B8-O10-H23 1°; hydrogen bond O9-H···O12 1.99 Å | 3.40

### C[S@@](=O)[C@H]1CC[C@@H](B(O)O)C1=O

1: C1-S2-C4-C5 180°; C6-C7-B8-O9 62°; C7-B8-O9-H22 2°; C7-B8-O10-H23 179°; hydrogen bond O9-H···O3 1.79 Å | 0.00
2: C1-S2-C4-C5 178°; C6-C7-B8-O9 -88°; C7-B8-O9-H22 178°; C7-B8-O10-H23 2°; hydrogen bond O10-H···O3 1.74 Å | 0.57
3: C1-S2-C4-C5 -178°; C6-C7-B8-O9 58°; C7-B8-O9-H22 4°; C7-B8-O10-H23 -3°; hydrogen bond O9-H···O3 1.80 Å | 3.23

### C[S@@](=O)[C@H]1CC[C@H](B(O)O)C1=O

1: C1-S2-C4-C5 179°; C6-C7-B8-O9 24°; C7-B8-O9-H22 178°; C7-B8-O10-H23 5°; hydrogen bond O10-H···O12 2.03 Å | 0.00
2: C1-S2-C4-C5 179°; C6-C7-B8-O9 40°; C7-B8-O9-H22 0°; C7-B8-O10-H23 2°; hydrogen bond O10-H···O12 1.95 Å | 3.40
3: C1-S2-C4-C5 -179°; C6-C7-B8-O9 132°; C7-B8-O9-H22 179°; C7-B8-O10-H23 -179° | 6.85
4: C1-S2-C4-C5 -73°; C6-C7-B8-O9 136°; C7-B8-O9-H22 177°; C7-B8-O10-H23 -177° | 8.86